**Proton affinities (computed, gas phase, 298.15 K, machine-learned potential, ±0.4 kcal/mol)**

CP(C)C1CC1[SiH3]:

ion formed            atom  proton affinity (kcal/mol)
C[PH+](C)C1CC1[SiH3]  P     229.4

methylsulfonylcyclopropane, CS(=O)(=O)C1CC1:

ion formed           atom  proton affinity (kcal/mol)
CS(=O)(=[OH+])C1CC1  O     196.1

CS(=O)(=O)C1CC1O:

ion formed            atom  proton affinity (kcal/mol)
CS(=O)(=[OH+])C1CC1O  O     198.6

methylsulfinylcyclopropane, CS(=O)C1CC1:

ion formed       atom  proton affinity (kcal/mol)
CS(=[OH+])C1CC1  O     214.5